Computed conformers of Cc1cc(B(O)O)c(/C=N\[C@@H]2C[C@H](C(C)C)NCN2)cc1C=O (gas phase, atoms numbered as in the SMILES, hydrogens last, ±0.1 kcal/mol)

conformer: shape | ΔE (kcal/mol)
1: C3-C4-B5-O6 169°; C4-B5-O6-H28 -180°; C4-B5-O7-H29 179°; C4-C8-C9-N10 135°; C9-N10-C11-C12 -135°; N10 on C11 equatorial; C14 on C13 equatorial | 0.00
2: C3-C4-B5-O6 174°; C4-B5-O6-H28 -179°; C4-B5-O7-H29 180°; C4-C8-C9-N10 132°; C9-N10-C11-C12 -133°; N10 on C11 equatorial; C14 on C13 equatorial | 0.28